Conformers of O=C1OC[C@@H](F)[C@H]1O (calculated, gas phase, atoms numbered as in the SMILES, hydrogens last, from a machine-learned potential, ±0.004 eV):

conformer  shape              energy above the lowest (eV)
1          C5-C7-O8-H13 130°  0.000
2          C5-C7-O8-H13 63°   0.022
3          C5-C7-O8-H13 -52°  0.140
4          C5-C7-O8-H13 170°  0.153

13
O=C1OC[C@@H](F)[C@H]1O conformer 1, 0.000 eV
O -2.16 0.70 -0.95
C -1.14 0.57 -0.34
O -0.98 0.89 0.95
C 0.32 0.44 1.40
C 0.77 -0.59 0.37
F 0.17 -1.80 0.65
C 0.16 0.00 -0.89
O -0.02 -0.87 -1.95
H 1.00 1.29 1.45
H 0.19 -0.00 2.38
H 1.84 -0.73 0.34
H 0.78 0.86 -1.17
H -0.93 -0.77 -2.25

13
O=C1OC[C@@H](F)[C@H]1O conformer 2, 0.022 eV
O 0.11 2.43 -0.75
C -0.18 1.33 -0.40
O -1.24 0.64 -0.90
C -1.26 -0.70 -0.38
C 0.13 -0.94 0.17
F 0.98 -1.29 -0.87
C 0.53 0.45 0.64
O 1.88 0.69 0.80
H -2.01 -0.77 0.41
H -1.50 -1.37 -1.19
H 0.19 -1.72 0.93
H 0.04 0.64 1.60
H 2.31 0.60 -0.05

13
O=C1OC[C@@H](F)[C@H]1O conformer 3, 0.140 eV
O -0.28 -2.09 -1.66
C -0.30 -1.12 -0.98
O -1.36 -0.26 -0.97
C -1.11 0.82 -0.05
C 0.41 0.86 0.06
F 0.81 1.42 1.26
C 0.77 -0.61 -0.03
O 0.54 -1.25 1.20
H -1.56 0.60 0.91
H -1.55 1.72 -0.48
H 0.86 1.44 -0.75
H 1.77 -0.80 -0.42
H 0.99 -0.74 1.89

13
O=C1OC[C@@H](F)[C@H]1O conformer 4, 0.153 eV
O -0.76 2.42 0.40
C -0.46 1.32 0.04
O -0.31 0.98 -1.26
C 0.14 -0.38 -1.37
C -0.30 -1.02 -0.06
F 0.44 -2.13 0.24
C -0.12 0.11 0.93
O 1.24 0.19 1.29
H 1.22 -0.40 -1.45
H -0.32 -0.82 -2.25
H -1.35 -1.31 -0.10
H -0.78 0.06 1.79
H 1.37 1.00 1.78